**Computed electron affinities of radicals (isolated molecules, 298.15 K, ±0.6 kcal/mol)**

radical: anion; electron affinity (kcal/mol)
NC(=O)CC(=O)c1cccc(C[O])c1: NC(=O)CC(=O)c1cccc(C[O-])c1; 59.4
CC(C)C[N]C(=O)OCc1ccccc1: CC(C)C[N-]C(=O)OCc1ccccc1; 63.6
O=[N+]([O-])C([S])C1CCC1: O=[N+]([O-])C([S-])C1CCC1; 67.6
NC(=O)[CH]C(=O)c1cccc(CO)c1: NC(=O)[CH-]C(=O)c1cccc(CO)c1; 71.0
[NH]C(=O)CC(=O)c1cccc(CO)c1: [NH-]C(=O)CC(=O)c1cccc(CO)c1; 78.6